Proton affinities of C=C(C)C1C2C(C=O)C12, calculated (gas phase, 298.15 K, machine-learned potential, ±2 kJ/mol):

ion formed,atom,proton affinity (kJ/mol)
C=C(C)C1C2C(C=[OH+])C12,O,816.4